# Computed geometry (isolated molecules, Å, at the energy minimum)

## OCCc1c[nH]nc1[C@H](OC/C=N/O)O[C@H]1CCN1, C11H18N4O4

Rotational constants (GHz): 0.363, 0.310, 0.224

37
OCCc1c[nH]nc1[C@H](OC/C=N/O)O[C@H]1CCN1 C11H18N4O4
H -0.5084 1.0215 -1.9882
C -1.8360 -1.5653 -0.0753
N -1.6680 -1.1897 -2.3213
C 2.9140 -0.7658 -1.3324
C -1.0895 3.4077 1.1234
H 1.0252 -1.2759 -2.1820
H 5.7813 -0.2840 -1.8763
C -0.0873 2.9261 2.1939
N 3.9227 -0.2678 -1.9265
C -0.3834 -1.9692 1.9765
H 0.7380 -0.7830 0.8916
H -3.0394 -3.4229 -0.3997
H 3.0270 -1.4472 -0.4931
C -0.5069 0.4979 -1.0230
H 1.6376 0.3317 -2.6268
H -2.7357 -2.8280 -2.8495
H 0.3377 3.6803 2.8522
H -2.1309 3.1264 1.2420
H 1.2841 1.6274 1.1838
C -0.2943 2.5355 0.1476
C -1.7086 -1.4547 1.4144
O 5.1107 -0.7470 -1.3701
N -2.3630 -2.3078 -2.0779
C -2.4916 -2.5682 -0.7573
C 1.5567 -0.3932 -1.8146
O 0.6969 -1.0755 1.8113
H -0.0458 2.9072 -0.8494
H -2.5112 -2.0424 1.8658
C -1.3461 -0.7321 -1.1135
H -1.8407 -0.4199 1.7277
H -0.1572 -2.9447 1.5304
O 0.8530 0.1686 -0.7108
N 0.8073 2.5135 1.0917
H -0.4858 -2.1125 3.0515
H -0.9994 4.4675 0.9043
O -0.9912 1.2920 -0.0051
H -0.4718 2.0932 2.7850

## OCCc1c[nH]nc1[C@H](OC/C=N/O)O[C@@H]1CCN1, C11H18N4O4

Rotational constants (GHz): 0.506, 0.286, 0.246

37
OCCc1c[nH]nc1[C@H](OC/C=N/O)O[C@@H]1CCN1 C11H18N4O4
H -2.2851 -0.4198 0.4222
H 3.3160 0.8365 -1.3864
H -1.3365 1.8117 -2.3395
H -2.7721 3.4242 0.7379
H -2.8985 2.1071 -1.5754
H 1.1898 -0.5597 1.9415
N 0.1987 2.3384 1.4938
C 2.4793 0.4745 -1.9885
C -2.2237 0.0726 -1.4543
H 1.9397 0.9363 0.4218
C 2.5052 -1.0198 -2.0115
O 0.6110 -0.5690 -0.0220
N -0.9172 3.0496 1.7114
H -0.9753 3.6305 2.5261
H -2.8423 -0.1781 -2.3163
C -0.0180 1.7381 0.3250
N 3.4974 -1.6100 -1.4781
H -0.2344 -2.8804 0.5554
H -1.9473 -2.5456 2.3320
H -1.0039 0.0954 2.4834
O 3.3806 -3.0001 -1.6183
C 1.0227 0.7863 -0.1642
C -0.9898 -2.0423 2.4382
C 0.3950 -0.9579 1.3005
O 1.2504 1.0095 -1.5150
H -1.2800 -0.4680 -1.5448
C -1.2831 2.0644 -0.2207
O -2.9285 -0.3416 -0.3041
H -0.6774 -2.0620 3.4830
H 0.9591 -3.0529 1.8708
N -0.9538 -0.6823 1.8369
H 4.1745 -3.3199 -1.1854
C -1.9505 1.5782 -1.4673
C -1.8225 2.9188 0.7132
H 1.6967 -1.5721 -2.4807
H 2.5795 0.8626 -3.0008
C 0.1442 -2.4529 1.4802